Vibrations, computed (isolated molecules, harmonic):

OC1=NOCC1, C3H5NO2:

Frequencies (harmonic, cm-1): 167, 323, 403, 450, 528, 627, 724, 856, 901, 944, 975, 1024, 1091, 1200, 1217, 1264, 1303, 1376, 1469, 1493, 1522, 1704, 3039, 3064, 3135, 3145, 3788
Zero-point energy: 53.9 kcal/mol
Entropy at 298.15 K (vibrations below 60 cm^-1 counted as 60): 305.1 J/(mol K)
Rotational constants (GHz): 8.039, 3.485, 2.538

[SiH3]C1=NOCC1, C3H7NOSi:

Frequencies (harmonic, cm-1): 98, 118, 189, 210, 425, 476, 646, 667, 717, 853, 877, 888, 939, 953, 963, 974, 1021, 1073, 1138, 1202, 1254, 1322, 1370, 1487, 1522, 1593, 2255, 2257, 2298, 3049, 3054, 3117, 3141
Zero-point energy: 60.3 kcal/mol
Entropy at 298.15 K (vibrations below 60 cm^-1 counted as 60): 341.7 J/(mol K)
Rotational constants (GHz): 7.486, 1.859, 1.552